# Enthalpies of isomers, calculated (gas phase, 298.15 K)

## C9H13Br (±0.8 kJ/mol)

isomer: relative enthalpy (kJ/mol)
- Br/C=C(/C1CCC1)C1CC1: 4.5
- Br/C=C(\C1CCC1)C1CC1: 0.0

## C10H10N2O5S (±3 kJ/mol)

- C[S@](=O)/C=N\OC(=O)Cc1ccc([N+](=O)[O-])cc1: 217.0
- C#Cc1c([N+](=O)[O-])cccc1S(=O)(=O)NCCO: 216.4
- CCOc1onnc1S(=O)(=O)c1ccc(O)cc1: 0.0

## C10H16BrNO2S3 (±1.1 kJ/mol)

- CS[C@]12CC[C@H](SCBr)[C@H]([N+](=O)[O-])[C@@H]1CCS2: 30.1
- CS[C@]12CC[C@@H](SCBr)[C@@H]([N+](=O)[O-])[C@H]1CCS2: 23.6
- CS[C@]12CC[C@H](SCBr)[C@H]([N+](=O)[O-])[C@H]1CCS2: 4.1
- CS[C@]12CC[C@H](SCBr)[C@@H]([N+](=O)[O-])[C@H]1CCS2: 0.0

## C9H12N6O3S2 (±1.3 kJ/mol)

- COC(=O)[C@H](c1ccns1)[C@@H](NN)OCc1nnns1: 1.0
- COC(=O)[C@H](c1ccns1)[C@H](NN)OCc1nnns1: 0.0